Relaxed molecules, calculated positions (Å). Atoms in the order of the SMILES, hydrogens last

P/C=C\CCl

Positions:
P1 -0.466 1.300 1.323
C2 -0.623 0.677 -0.386
C3 0.044 -0.386 -0.850
C4 1.009 -1.212 -0.073
Cl5 0.427 -2.907 0.010
H6 -0.249 2.654 0.983
H7 -1.845 1.502 1.551
H8 -1.290 1.190 -1.067
H9 -0.113 -0.701 -1.876
H10 1.128 -0.864 0.947
H11 1.978 -1.254 -0.563

COCCSSCCC(C)=O

Positions:
C1 0.436 -1.656 -1.537
O2 1.180 -0.759 -0.743
C3 2.096 -1.420 0.095
C4 2.827 -0.394 0.931
S5 1.749 0.484 2.106
S6 1.387 2.288 1.251
C7 0.062 1.987 0.043
C8 -1.139 1.287 0.637
C9 -2.137 0.831 -0.402
C10 -3.357 0.120 0.125
O11 -1.960 0.999 -1.590
H12 -0.262 -1.064 -2.121
H13 1.087 -2.224 -2.207
H14 -0.121 -2.362 -0.910
H15 2.822 -1.982 -0.507
H16 1.570 -2.132 0.742
H17 3.309 0.352 0.302
H18 3.590 -0.893 1.529
H19 -0.193 2.986 -0.314
H20 0.466 1.416 -0.785
H21 -0.812 0.397 1.183
H22 -1.651 1.916 1.368
H23 -4.040 -0.101 -0.689
H24 -3.855 0.728 0.880
H25 -3.052 -0.808 0.611

OC[C@@H]1CC[C@@H]([C@@H]2CO2)C1

Positions:
O1 -3.015 -0.627 1.304
C2 -1.807 -0.059 1.786
C3 -0.565 -0.668 1.162
C4 0.712 -0.021 1.749
C5 1.590 0.306 0.543
C6 0.574 0.650 -0.547
C7 1.192 0.724 -1.915
C8 0.540 0.215 -3.120
O9 1.604 -0.515 -2.499
C10 -0.497 -0.426 -0.360
H11 -3.023 -1.555 1.547
H12 -1.752 -0.133 2.878
H13 -1.862 1.002 1.533
H14 -0.576 -1.740 1.371
H15 0.443 0.905 2.265
H16 1.208 -0.660 2.477
H17 2.151 -0.576 0.225
H18 2.303 1.107 0.736
H19 0.146 1.636 -0.329
H20 1.922 1.516 -2.046
H21 -0.433 -0.251 -3.041
H22 0.786 0.644 -4.083
H23 -0.172 -1.331 -0.876
H24 -1.469 -0.141 -0.759

NC[C@@H]([SiH3])Cc1ccc(Cl)cc1

Positions:
N1 0.011 -2.701 -1.180
C2 0.661 -1.420 -1.458
C3 1.484 -0.946 -0.260
Si4 2.426 0.622 -0.708
C5 0.654 -0.830 1.036
C6 -0.447 0.192 0.956
C7 -0.234 1.514 1.347
C8 -1.238 2.470 1.236
C9 -2.473 2.093 0.729
Cl10 -3.733 3.275 0.588
C11 -2.718 0.784 0.340
C12 -1.703 -0.158 0.458
H13 -0.559 -2.982 -1.966
H14 0.711 -3.424 -1.060
H15 1.310 -1.452 -2.342
H16 -0.123 -0.691 -1.667
H17 2.261 -1.700 -0.074
H18 3.457 0.288 -1.714
H19 3.091 1.175 0.491
H20 1.532 1.650 -1.279
H21 0.219 -1.804 1.255
H22 1.323 -0.574 1.860
H23 0.726 1.805 1.752
H24 -1.071 3.492 1.543
H25 -3.689 0.509 -0.044
H26 -1.880 -1.184 0.160

FC[C@@H]1O[C@@H]1c1ccncc1

Positions:
F1 -1.975 -2.270 0.822
C2 -0.636 -2.051 1.101
C3 0.137 -2.174 -0.174
O4 1.499 -1.757 -0.106
C5 0.607 -1.003 -0.928
C6 0.324 0.393 -0.513
C7 -0.579 1.170 -1.233
C8 -0.821 2.472 -0.818
N9 -0.228 3.038 0.239
C10 0.641 2.286 0.914
C11 0.950 0.970 0.585
H12 -0.529 -1.062 1.541
H13 -0.312 -2.807 1.816
H14 -0.027 -3.096 -0.721
H15 0.768 -1.143 -1.992
H16 -1.089 0.771 -2.099
H17 -1.524 3.094 -1.356
H18 1.120 2.759 1.762
H19 1.670 0.408 1.161

CC(=O)OC(C)(O)O

Positions:
C1 2.186 -0.354 -1.360
C2 1.308 -0.004 -0.201
O3 1.713 0.379 0.880
O4 0.017 -0.159 -0.486
C5 -0.933 0.153 0.591
C6 -2.295 -0.100 0.017
O7 -0.716 -0.705 1.646
O8 -0.817 1.487 0.921
H9 2.010 -1.387 -1.649
H10 3.224 -0.211 -1.083
H11 1.931 0.276 -2.209
H12 -2.371 -1.139 -0.286
H13 -2.451 0.549 -0.840
H14 -3.035 0.116 0.781
H15 0.162 -0.519 1.997
H16 0.067 1.620 1.280